# Calculated electron affinities of radicals (gas phase, 298.15 K, ±0.6 kcal/mol)

| radical | anion | electron affinity (kcal/mol) |
| --- | --- | --- |
| [CH2]C(=O)NCOC(=O)C(N)C(=O)O | [CH2-]C(=O)NCOC(=O)C(N)C(=O)O | 55.1 |
| CC(=O)[N]COC(=O)C(N)C(=O)O | CC(=O)[N-]COC(=O)C(N)C(=O)O | 91.2 |
| CC(=O)NCOC(=O)[C](N)C(=O)O | CC(=O)NCOC(=O)[C-](N)C(=O)O | 51.4 |